Computed conformers of C[C@H](c1nc(Cl)ns1)[C@@H]1CSCC[C@@H]1[Si](C)(C)C (gas phase, atoms numbered as in the SMILES, hydrogens last, from a machine-learned potential, ±0.4 kJ/mol):

conformer,shape,energy above the lowest (kJ/mol)
1,C1-C2-C3-N4 -74°; C1-C2-C9-C10 -51°; C13-C14-Si15-C16 65°; C2 on C9 axial; Si15 on C14 equatorial,0.0
2,C1-C2-C3-N4 -82°; C1-C2-C9-C10 -50°; C13-C14-Si15-C16 -90°; C2 on C9 equatorial; Si15 on C14 axial,3.5
3,C1-C2-C3-N4 170°; C1-C2-C9-C10 66°; C13-C14-Si15-C16 -178°; C2 on C9 axial; Si15 on C14 equatorial,5.6
4,C1-C2-C3-N4 -67°; C1-C2-C9-C10 -57°; C13-C14-Si15-C16 -166°; C2 on C9 equatorial; Si15 on C14 axial,7.4
5,C1-C2-C3-N4 -53°; C1-C2-C9-C10 57°; C13-C14-Si15-C16 68°; C2 on C9 axial; Si15 on C14 equatorial,10.7